## Computed geometry (gas phase, Å, at the energy minimum)

### FC(F)(F)[C@H]1CC[C@H]1CCC[C@@H]1CC[C@@H]2CNCC[C@@H]12, C16H26F3N

Rotational constants (GHz): 0.804, 0.101, 0.099

46
FC(F)(F)[C@H]1CC[C@H]1CCC[C@@H]1CC[C@@H]2CNCC[C@@H]12
C 0.72 0.94 2.21
H -1.26 -0.18 0.61
H 0.07 0.17 2.62
H -1.18 2.77 -1.25
C 0.09 -4.82 -1.61
H 1.74 0.59 2.33
H 0.25 5.75 0.59
F -1.65 -6.14 -2.45
C 0.87 -4.34 -2.85
C -0.59 3.31 -0.50
F -1.95 -5.20 -0.53
H 1.44 -0.99 -0.57
C 0.38 1.20 0.72
H 0.40 3.51 -0.95
C -0.41 2.50 0.77
F -2.02 -4.02 -2.33
H -2.30 4.42 0.16
H 1.31 3.56 1.42
H 1.34 -5.11 -3.47
C -0.34 0.04 0.05
H 0.51 -5.75 -1.23
H -0.65 0.33 -0.95
C -1.27 4.63 -0.15
H 0.81 -1.54 0.96
C -1.38 -5.04 -1.73
H -0.50 -2.05 -1.74
C 0.32 3.31 1.83
H 1.32 2.54 3.63
C -0.41 4.60 2.12
H 0.13 5.22 2.85
H 2.05 -2.52 -2.23
H 1.01 -3.87 0.18
N -0.64 5.40 0.92
H -0.41 2.25 3.55
H -1.13 -2.59 -0.20
H -1.34 5.28 -1.03
H -1.39 4.37 2.56
C 0.51 -1.22 -0.04
C 1.77 -3.52 -1.90
C 0.50 2.29 2.95
H 2.67 -4.06 -1.62
H 1.31 1.39 0.17
H 0.26 -3.71 -3.48
C 0.66 -3.61 -0.82
H -1.41 2.27 1.17
C -0.21 -2.37 -0.74

### FC(F)(F)[C@H]1CC[C@]2(OC3CCC3)SCNC[C@H]12, C12H18F3NOS

Rotational constants (GHz): 0.611, 0.257, 0.219

36
FC(F)(F)[C@H]1CC[C@]2(OC3CCC3)SCNC[C@H]12
H 3.02 0.90 0.16
H -0.73 1.71 -0.14
H -0.64 -1.47 -2.51
C -0.91 -1.85 1.00
H -1.40 -0.76 2.81
C 1.11 3.47 -0.41
H -0.73 2.13 -2.60
F 0.44 3.71 0.72
H -1.59 0.69 -2.09
O -0.94 -0.70 0.19
H 0.85 -1.60 -3.46
H -2.44 -3.41 0.43
H 1.92 1.93 -1.57
C 0.01 1.23 -0.78
F 0.40 4.04 -1.40
C 0.30 -0.12 -0.11
H 1.69 -0.56 1.54
H -1.40 -3.82 2.70
H 0.49 0.71 1.84
C -0.60 1.14 -2.18
F 2.27 4.14 -0.33
C 1.16 0.28 1.09
H -3.06 -1.85 1.04
C -0.91 -1.69 2.54
C 2.10 1.35 0.53
H -2.72 -2.81 3.31
C -2.25 -2.58 1.11
H 0.03 -1.78 3.07
H 2.37 2.08 1.29
H -0.11 -2.52 0.67
C 1.33 2.00 -0.65
H 1.03 0.76 -3.38
C -1.91 -2.87 2.59
C 0.33 -1.02 -2.70
S 1.34 -1.18 -1.18
N 0.14 0.33 -3.15

### FC(F)(F)[C@H]1CC[C@@]2(OC3CCC3)SCNC[C@H]12, C12H18F3NOS

Rotational constants (GHz): 0.541, 0.285, 0.226

36
FC(F)(F)[C@H]1CC[C@@]2(OC3CCC3)SCNC[C@H]12
H -1.95 1.49 3.28
H -0.18 -2.62 0.83
C -1.31 -0.14 -2.64
H 2.09 1.30 2.37
C 1.11 1.16 1.92
S -1.71 -0.42 1.88
H -3.32 0.53 -3.19
C 1.97 -0.65 0.22
H 1.07 -0.97 2.14
H 1.17 -1.45 -1.64
H -0.29 0.11 -2.94
O -0.49 0.52 -0.32
H -2.90 2.21 -1.35
C 1.24 -1.75 -0.59
C -2.31 0.92 -3.14
H 2.19 0.21 -0.41
N 0.10 1.43 2.93
H -1.43 1.96 1.65
H 1.00 1.89 1.12
C -1.25 1.27 2.48
H 1.77 -2.70 -0.56
F 3.16 -2.20 1.55
H -2.39 -0.15 -0.73
H -0.94 -2.12 -0.68
C -0.16 -1.87 0.04
C -2.06 1.70 -1.83
H -1.50 -1.19 -2.85
C -1.57 0.39 -1.22
F 4.12 -1.49 -0.24
H -1.22 2.39 -1.94
F 3.92 -0.19 1.46
C 3.29 -1.13 0.75
C 0.99 -0.24 1.33
C -0.36 -0.49 0.67
H 0.26 0.85 3.74
H -2.08 1.43 -4.08